Electron affinities of radicals, calculated (isolated molecules, 298.15 K, ±2 kJ/mol)

radical,anion,electron affinity (kJ/mol)
[O]CCC1CC1C=C[SiH3],[O-]CCC1CC1C=C[SiH3],192.6
[O]CC=CC1CC1C1CCC1,[O-]CC=CC1CC1C1CCC1,193.7
[O]CC=CC1CC1c1cccs1,[O-]CC=CC1CC1c1cccs1,198.5
[O]CCC1CC1C=CC(F)(F)F,[O-]CCC1CC1C=CC(F)(F)F,208.3
[O]CCC=CC1CC1c1ccc(C(F)(F)F)cc1,[O-]CCC=CC1CC1c1ccc(C(F)(F)F)cc1,233.6